Geometry and vibrations (computed, isolated molecules, Å, at the energy minimum)

C=C(C)c1cc(S(C)(=O)=O)[nH]n1, C7H10N2O2S

22
C=C(C)c1cc(S(C)(=O)=O)[nH]n1
H 0.67 -2.12 -3.58
O 2.16 0.56 2.88
H -0.89 -0.52 -4.32
H 1.32 -2.10 -1.85
O 0.28 2.19 3.07
H -1.23 -0.12 3.44
C 0.69 -0.30 0.12
S 0.78 0.89 2.73
H 1.42 -1.08 0.25
C -0.07 -0.59 -2.35
H -0.69 1.07 -3.55
C -0.17 -0.31 3.61
C 0.32 0.63 1.06
N -0.83 1.11 -0.79
H -2.00 0.04 -3.04
C -0.06 0.05 -1.02
C 0.68 -1.66 -2.60
H -1.01 2.27 0.89
H 0.08 -0.17 4.66
H 0.12 -1.30 3.28
C -0.96 0.03 -3.38
N -0.60 1.44 0.48

Vibrational wavenumbers, cm⁻¹: 31, 53, 87, 108, 181, 196, 206, 225, 265, 320, 324, 397, 424, 489, 504, 514, 559, 584, 637, 647, 696, 772, 785, 835, 910, 935, 971, 979, 989, 1024, 1026, 1072, 1112, 1179, 1197, 1240, 1305, 1355, 1378, 1389, 1416, 1451, 1458, 1461, 1481, 1482, 1494, 1508, 1562, 1694, 3047, 3061, 3114, 3139, 3155, 3166, 3179, 3244, 3277, 3649
Zero-point energy: 4.646 eV
Entropy at 298.15 K (vibrations below 60 cm^-1 counted as 60): 456.6 J/(mol K)
Rotational constants (GHz): 2.177, 0.432, 0.393

C#CCCOC(=O)CCOC, C8H12O3

23
C#CCCOC(=O)CCOC
C -0.90 1.50 -0.96
O 0.12 0.82 -1.66
H 2.04 0.99 -2.26
O -1.09 -0.47 1.04
C 1.31 1.58 -1.71
H -0.54 1.80 0.03
H -0.47 -1.31 2.75
H 1.21 -2.83 1.64
H -2.46 0.29 -1.82
H -1.20 2.40 -1.51
H -1.19 -2.46 1.59
C 1.80 -0.84 1.37
C 0.84 -1.93 1.15
O -1.79 -1.83 -0.61
H 3.28 0.83 1.76
H -2.86 1.02 -0.25
H 1.15 2.53 -2.23
C -0.53 -1.60 1.71
C -1.66 -0.73 -0.16
C 2.58 0.05 1.58
H 0.76 -2.14 0.09
H 1.69 1.78 -0.71
C -2.07 0.55 -0.84

Vibrational wavenumbers, cm⁻¹: 29, 52, 57, 93, 113, 136, 161, 212, 241, 301, 331, 335, 369, 432, 518, 557, 633, 642, 650, 700, 820, 856, 872, 898, 994, 1032, 1043, 1065, 1095, 1116, 1171, 1186, 1206, 1245, 1256, 1275, 1294, 1313, 1369, 1375, 1419, 1427, 1468, 1475, 1482, 1496, 1500, 1508, 1528, 1804, 2177, 2995, 3001, 3042, 3055, 3060, 3073, 3088, 3106, 3144, 3145, 3153, 3464
Zero-point energy: 5.186 eV
Entropy at 298.15 K (vibrations below 60 cm^-1 counted as 60): 464.0 J/(mol K)
Rotational constants (GHz): 1.186, 1.013, 0.635

CCO[C@@H]1CCCO[C@@H]1C(=O)O[C@@]1(NC)CCCN[C@H]1F, C14H25FN2O4

46
CCO[C@@H]1CCCO[C@@H]1C(=O)O[C@@]1(NC)CCCN[C@H]1F
H -0.09 -3.84 3.22
H 4.24 0.44 -1.05
H -3.75 2.56 0.22
N -2.34 0.25 0.03
C 2.08 -1.79 -0.13
C -1.65 2.59 -0.25
H 4.07 -2.14 -0.84
H -4.51 3.34 -2.01
H 3.75 -2.85 0.73
H 1.69 -2.60 -0.76
H -2.21 -0.68 -0.36
O 2.37 0.63 -0.19
H -0.95 3.18 -0.86
C 0.26 -2.88 2.86
H 4.11 1.43 0.42
H -3.10 4.18 -0.08
H 5.23 -0.79 0.86
H -2.44 1.12 1.94
C 3.57 -1.97 0.12
C 0.32 -0.31 -1.04
H -4.06 1.07 -2.03
H 2.25 -0.56 -1.87
O 1.36 -1.75 1.09
H -0.99 0.13 1.69
H -2.85 3.68 -2.47
C 3.78 0.51 -0.05
O -0.35 -1.21 -1.47
H -2.13 0.02 -2.50
C -1.56 1.16 -0.75
H 3.73 -0.60 1.77
C 1.82 -0.48 -0.86
C -3.48 3.03 -1.87
H -0.60 -2.21 2.78
H 1.80 -3.70 1.61
H -1.29 2.64 0.78
N -3.35 1.68 -2.41
H 0.25 -3.45 0.78
H -2.58 -0.63 1.89
C -3.06 3.13 -0.41
C 0.94 -3.03 1.52
C -2.05 0.22 1.46
O -0.11 0.89 -0.69
F -1.15 1.69 -3.01
C 4.15 -0.71 0.77
C -2.08 1.06 -2.20
H 0.95 -2.46 3.59

Vibrational wavenumbers, cm⁻¹: 21, 36, 52, 58, 69, 79, 101, 107, 128, 143, 150, 180, 201, 216, 230, 247, 255, 280, 294, 314, 333, 353, 367, 379, 385, 430, 458, 477, 505, 521, 536, 558, 591, 610, 679, 715, 732, 768, 818, 824, 826, 854, 868, 882, 883, 889, 916, 934, 946, 952, 966, 1008, 1026, 1032, 1046, 1056, 1070, 1076, 1092, 1124, 1126, 1148, 1152, 1161, 1167, 1171, 1185, 1191, 1199, 1234, 1242, 1259, 1260, 1290, 1309, 1312, 1320, 1325, 1338, 1354, 1361, 1372, 1380, 1382, 1391, 1393, 1406, 1407, 1409, 1416, 1424, 1449, 1464, 1479, 1485, 1487, 1491, 1494, 1504, 1506, 1508, 1509, 1514, 1523, 1533, 1548, 1755, 2967, 2974, 2991, 3012, 3026, 3028, 3040, 3045, 3049, 3051, 3051, 3065, 3085, 3089, 3096, 3104, 3108, 3115, 3116, 3119, 3128, 3129, 3135, 3537, 3562
Zero-point energy: 10.886 eV
Entropy at 298.15 K (vibrations below 60 cm^-1 counted as 60): 629.2 J/(mol K)
Rotational constants (GHz): 0.557, 0.192, 0.169